Relaxed molecules, calculated positions (Å). Atoms in the order of the SMILES, hydrogens last

# [SiH3][C@@H]1N[C@H]1c1ccc(Cl)cc1

21
[SiH3][C@@H]1N[C@H]1c1ccc(Cl)cc1
Si -1.609 -2.944 -1.235
C -0.396 -1.541 -1.131
N 0.984 -1.777 -0.640
C 0.046 -1.049 0.212
C 0.317 0.392 0.442
C 1.218 1.093 -0.360
C 1.438 2.448 -0.158
C 0.751 3.105 0.855
Cl 1.025 4.796 1.113
C -0.145 2.428 1.669
C -0.355 1.070 1.456
H -2.995 -2.439 -1.259
H -1.374 -3.763 -2.440
H -1.396 -3.778 -0.032
H -0.419 -0.780 -1.905
H 1.080 -2.729 -0.304
H -0.353 -1.577 1.071
H 1.757 0.560 -1.131
H 2.138 2.994 -0.772
H -0.662 2.955 2.456
H -1.049 0.535 2.092

# C#CC[C@@](O)(OC)c1ccc(OC)cc1

29
C#CC[C@@](O)(OC)c1ccc(OC)cc1
C -4.674 1.554 -1.138
C -3.491 1.580 -0.908
C -2.070 1.533 -0.577
C -1.529 0.094 -0.630
O -2.327 -0.762 0.140
O -1.565 -0.252 -1.993
C -1.179 -1.590 -2.269
C -0.120 0.046 -0.078
C 0.931 0.557 -0.846
C 2.225 0.561 -0.364
C 2.498 0.054 0.909
O 3.800 0.100 1.295
C 4.103 -0.403 2.582
C 1.463 -0.457 1.684
C 0.160 -0.456 1.184
H -5.712 1.557 -1.362
H -1.915 1.918 0.431
H -1.495 2.146 -1.269
H -3.242 -0.583 -0.107
H -1.862 -2.299 -1.805
H -1.216 -1.697 -3.348
H -0.165 -1.790 -1.918
H 0.725 0.936 -1.839
H 3.044 0.949 -0.954
H 5.173 -0.276 2.708
H 3.576 0.154 3.357
H 3.852 -1.461 2.661
H 1.649 -0.859 2.668
H -0.643 -0.857 1.784

# COCNC(N)=O

15
COCNC(N)=O
C 0.526 1.424 1.401
O 0.861 0.089 1.067
C -0.276 -0.710 0.829
N -1.008 -0.319 -0.340
C -0.567 -0.534 -1.628
N 0.757 -0.894 -1.713
O -1.302 -0.433 -2.590
H -0.078 1.450 2.312
H 1.459 1.950 1.575
H -0.021 1.910 0.593
H -0.962 -0.662 1.678
H 0.113 -1.722 0.728
H -1.988 -0.117 -0.273
H 1.376 -0.556 -0.993
H 1.112 -0.878 -2.651